Computed tautomers (gas phase, 298.15 K, from a machine-learned potential, ±0.018 eV):

| tautomer A | tautomer B | ΔH (A to B) (eV) | ΔG (A to B) (eV) | B at equilibrium (%) |
| --- | --- | --- | --- | --- |
| CC(C)(C)C1CCCC1[N+](=O)[O-] | CC(C)(C)C1CCCC1=[N+]([O-])O | 0.515 | 0.525 | <1 |
| CC1CCCC1C(N)=O | CC1CCCC1=C(N)O | 0.991 | 1.025 | <1 |
| CC1CCCC1C(N)=O | CC1CCCC1C(=N)O | 0.501 | 0.530 | <1 |
| CC1CCCC1[N+](=O)[O-] | CC1CCCC1=[N+]([O-])O | 0.445 | 0.444 | <1 |
| CCC1CCCC1C(=O)O | CCC1CCCC1=C(O)O | 1.089 | 1.062 | <1 |